Computed proton affinities (isolated molecules, 298.15 K, machine-learned potential, ±2 kJ/mol)

**COCSCC(C)C**

ion formed,atom,proton affinity (kJ/mol)
COC[SH+]CC(C)C,S,849.0
C[OH+]CSCC(C)C,O,816.9

**O=C(CO)OO[N+](=O)[O-]**

ion formed,atom,proton affinity (kJ/mol)
O=C(C[OH2+])OO[N+](=O)[O-],O,733.1

**CSC(CCC#N)N=O**

ion formed,atom,proton affinity (kJ/mol)
C[SH+]C(CCC#N)N=O,S,803.0
CSC(CCC#[NH+])N=O,N,797.5

**C#Cc1ncc(O)cn1**

ion formed,atom,proton affinity (kJ/mol)
C#Cc1ncc(O)c[nH+]1,N,896.9
C#Cc1ncc([OH2+])cn1,O,681.9

**N#CCPCN**

ion formed,atom,proton affinity (kJ/mol)
N#CCPC[NH3+],N,907.3
N#CC[PH2+]CN,P,855.2
[NH+]#CCPCN,N,819.5

**Cc1nccnc1Br**

ion formed,atom,proton affinity (kJ/mol)
Cc1[nH+]ccnc1Br,N,880.9
Cc1ncc[nH+]c1Br,N,873.2

**CSc1ccc(Cc2conn2)[nH]1**

ion formed,atom,proton affinity (kJ/mol)
C[SH+]c1ccc(Cc2conn2)[nH]1,S,844.7
CSc1ccc(Cc2con[nH+]2)[nH]1,N,836.3
CSc1ccc(Cc2co[nH+]n2)[nH]1,N,795.5